Isomers (computed, isolated molecules, 298.15 K)

C6H9F2NO2 (±0.9 kJ/mol):

isomer: relative enthalpy (kJ/mol)
O=C1N[C@H](C(F)F)[C@H]1CCO: 0.0
O=C1N[C@H](C(F)F)[C@@H]1CCO: 0.2

C6H6N4O2 (±2 kJ/mol):

NC(=O)c1ccnc(C(N)=O)n1: 0.0
COc1nnn(C)c1C(=O)C#N: 326.5
CNC#Cc1cnnn1C(=O)O: 359.0
c1cc(COc2nnn[nH]2)co1: 351.2
COC(=O)n1cnnc1CC#N: 181.9
NC(=O)c1ccc(C(N)=O)nn1: 75.3
C=Cc1cnnnc1OC(N)=O: 288.0
c1cnn(COc2cnno2)c1: 402.8

C11H10N2O2 (±1 kJ/mol):

N#Cc1ccc(/C(C[C@H]2CO2)=N/O)cc1: 0.0
N#Cc1ccc(/C(C[C@H]2CO2)=N\O)cc1: 13.0

C9H9ClN2O (±1 kJ/mol):

Nc1ccc([C@H]2NC(=O)[C@@H]2Cl)cc1: 0.0
Nc1ccc([C@H]2NC(=O)[C@H]2Cl)cc1: 3.2

C9H13ClFN3O2 (±1.1 kJ/mol):

CCCO[C@H]1N(C(N)=O)C[C@@H](C#N)[C@]1(F)Cl: 3.3
CCCO[C@H]1N(C(N)=O)C[C@H](C#N)[C@]1(F)Cl: 0.0
CCCO[C@H]1N(C(N)=O)C[C@H](C#N)[C@@]1(F)Cl: 3.3
CCCO[C@H]1N(C(N)=O)C[C@@H](C#N)[C@@]1(F)Cl: 5.9

C5H3BrF3N3O5S (±1.2 kJ/mol):

O=[N+]([O-])[C@](O)(S)[C@@](Br)(c1noc(O)n1)C(F)(F)F: 0.0
O=[N+]([O-])[C@](O)(S)[C@](Br)(c1noc(O)n1)C(F)(F)F: 1.3

C10H8N2O (±1 kJ/mol):

O/N=C\c1cnc2ccccc2c1: 6.9
O/N=C/c1cnc2ccccc2c1: 0.0

C12H13NO5S (±1.2 kJ/mol):

CS(=O)(=O)c1cc(C=O)c2c(c1)O[C@H](/C=N\O)CC2: 0.0
CS(=O)(=O)c1cc(C=O)c2c(c1)O[C@H](/C=N/O)CC2: 0.9